**Computed bond dissociation enthalpies (isolated molecules, 298.15 K, ±0.5 kcal/mol)**

CCC=C(C1CC1)[Si](C)(C)C:

bond,radicals formed,bond dissociation enthalpy (kcal/mol)
C-C,[CH3] + [CH2]C=C(C1CC1)[Si](C)(C)C,73.6
C-C,[CH2]C + [CH]=C(C1CC1)[Si](C)(C)C,95.1
C-C,CCC=[C][Si](C)(C)C + [CH]1CC1,99.1
C-Si,CCC=[C]C1CC1 + C[Si](C)C,95.9
C-Si,CCC=C(C1CC1)[Si](C)C + [CH3],90.4
C-H,[CH2]CC=C(C1CC1)[Si](C)(C)C + [H],101.7
C-H,C[CH]C=C(C1CC1)[Si](C)(C)C + [H],82.4
C-H,CC[C]=C(C1CC1)[Si](C)(C)C + [H],104.4
C-H,CCC=C([C]1CC1)[Si](C)(C)C + [H],93.0
C-H,CCC=C(C1[CH]C1)[Si](C)(C)C + [H],108.5
C-H,[CH2][Si](C)(C)C(=CCC)C1CC1 + [H],100.9

C=Cc1nc(SC)c[nH]1:

bond,radicals formed,bond dissociation enthalpy (kcal/mol)
C-C,[CH]=C + CSc1c[nH][c]n1,122.2
C-S,C=Cc1n[c]c[nH]1 + C[S],91.4
C-S,C=Cc1nc([S])c[nH]1 + [CH3],65.0
C-H,[CH]=Cc1nc(SC)c[nH]1 + [H],110.7
C-H,C=[C]c1nc(SC)c[nH]1 + [H],106.1
C-H,[CH2]Sc1c[nH]c(C=C)n1 + [H],94.7
C-H,C=Cc1nc(SC)[c][nH]1 + [H],116.0
N-H,C=CC1=NC(SC)=C[N]1 + [H],81.0

COC(=O)c1c(OC)cnc(O)c1C#N:

bond,radicals formed,bond dissociation enthalpy (kcal/mol)
C-O,[CH3] + COc1cnc(O)c(C#N)c1C([O])=O,89.8
C-O,C[O] + COc1cnc(O)c(C#N)c1[C]=O,96.7
C-C,CO[C]=O + COc1[c]c(C#N)c(O)nc1,102.2
C-O,COC(=O)c1[c]cnc(O)c1C#N + C[O],100.9
C-O,COC(=O)c1c([O])cnc(O)c1C#N + [CH3],64.5
C-O,COC(=O)c1c(C#N)[c]ncc1OC + [OH],114.6
C-C,COC(=O)c1[c]c(O)ncc1OC + [C]#N,132.5
C-H,[CH2]OC(=O)c1c(OC)cnc(O)c1C#N + [H],100.3
C-H,[CH2]Oc1cnc(O)c(C#N)c1C(=O)OC + [H],98.3
C-H,COC(=O)c1c(OC)[c]nc(O)c1C#N + [H],107.8
O-H,COC(=O)c1c(OC)cnc([O])c1C#N + [H],92.8

C=CC(=O)CS(C)(=O)=O:

bond,radicals formed,bond dissociation enthalpy (kcal/mol)
C-C,[CH]=C + CS(=O)(=O)C[C]=O,98.2
C-C,C=C[C]=O + [CH2]S(C)(=O)=O,85.1
C-S,[CH2]C(=O)C=C + C[S](=O)=O,65.1
C-S,C=CC(=O)C[S](=O)=O + [CH3],74.2
C-H,[CH]=CC(=O)CS(C)(=O)=O + [H],110.9
C-H,C=[C]C(=O)CS(C)(=O)=O + [H],107.6
C-H,C=CC(=O)[CH]S(C)(=O)=O + [H],99.3
C-H,[CH2]S(=O)(=O)CC(=O)C=C + [H],104.6

CSc1cccc(OC(C)=O)n1:

bond,radicals formed,bond dissociation enthalpy (kcal/mol)
C-S,[CH3] + CC(=O)Oc1cccc([S])n1,74.0
C-S,C[S] + CC(=O)Oc1ccc[c]n1,85.5
C-O,CSc1ccc[c]n1 + CC([O])=O,98.8
C-O,CSc1cccc([O])n1 + C[C]=O,76.9
C-C,CSc1cccc(O[C]=O)n1 + [CH3],92.2
C-H,[CH2]Sc1cccc(OC(C)=O)n1 + [H],95.0
C-H,CSc1[c]ccc(OC(C)=O)n1 + [H],114.7
C-H,CSc1c[c]cc(OC(C)=O)n1 + [H],112.7
C-H,CSc1cc[c]c(OC(C)=O)n1 + [H],115.0
C-H,[CH2]C(=O)Oc1cccc(SC)n1 + [H],98.6

COS(=O)(=O)OCC(N)=O:

bond,radicals formed,bond dissociation enthalpy (kcal/mol)
C-O,[CH3] + NC(=O)COS([O])(=O)=O,88.4
O-S,C[O] + NC(=O)CO[S](=O)=O,85.4
O-S,CO[S](=O)=O + NC(=O)C[O],82.6
C-O,COS([O])(=O)=O + [CH2]C(N)=O,84.6
C-C,[CH2]OS(=O)(=O)OC + N[C]=O,87.5
C-N,COS(=O)(=O)OC[C]=O + [NH2],100.8
C-H,[CH2]OS(=O)(=O)OCC(N)=O + [H],102.1
C-H,COS(=O)(=O)O[CH]C(N)=O + [H],94.9
N-H,COS(=O)(=O)OCC([NH])=O + [H],115.1